# Bonds broken and formed (computed, gas phase, 298.15 K, bond dissociation enthalpies in kcal/mol, from a machine-learned potential, ±0.6 kcal/mol)

CCC(=O)OC(C)CC(C)=O + [H][H] → CC(=O)CC(C)O + CCC=O: ΔH 6.9 kcal/mol
  broken: O-C in CCC(=O)OC(C)CC(C)=O 101.1, H-H in [H][H] 104.1
  formed: O-H in CC(=O)CC(C)O 109.0, C-H in CCC=O 89.3

COC(=O)CC(C)OC(=O)CC(C)(C)C + F → CF + COC(=O)CC(C)OC(=O)CC(C)C: ΔH 17.0 kcal/mol
  broken: C-C in COC(=O)CC(C)OC(=O)CC(C)(C)C 88.0, F-H in F 136.3
  formed: C-F in CF 110.3, C-H in COC(=O)CC(C)OC(=O)CC(C)C 97.0

COC(=O)CC(C)OC(=O)C[N+](=O)[O-] + [H][H] → O=C(O)C[N+](=O)[O-] + CCCC(=O)OC: ΔH -12.8 kcal/mol
  broken: O-C in COC(=O)CC(C)OC(=O)C[N+](=O)[O-] 94.8, H-H in [H][H] 104.1
  formed: O-H in O=C(O)C[N+](=O)[O-] 112.5, C-H in CCCC(=O)OC 99.2